Computed electron affinities of radicals (isolated molecules, 298.15 K, ±2 kJ/mol):

| radical | anion | electron affinity (kJ/mol) |
| --- | --- | --- |
| [CH2]S(=O)c1nccc(OC)n1 | [CH2-]S(=O)c1nccc(OC)n1 | 183 |
| COc1nccc(C([O])=O)n1 | COc1nccc(C(=O)[O-])n1 | 378 |
| [CH2]S(=O)(=O)c1ccnc(OC)n1 | [CH2-]S(=O)(=O)c1ccnc(OC)n1 | 262 |